# Geometry, calculated (isolated molecules, Å, at the energy minimum)

30
C12H13BrClN3
H -2.277 -1.592 -1.343
H -0.797 4.897 0.328
H -0.777 4.736 -2.152
C -0.816 0.496 -0.560
N 0.763 3.520 0.643
H -1.738 -3.977 -1.070
N 0.403 -4.967 0.088
H 1.247 2.732 2.515
C -1.099 1.666 -0.685
C -1.050 -3.222 -0.712
C -1.329 3.071 -0.787
H 0.032 4.009 2.533
C 0.697 -1.291 0.203
C -0.338 4.017 -0.104
H 1.175 2.728 0.164
N 1.714 -5.424 0.306
Cl 1.819 -0.110 0.785
H 1.939 -5.309 1.284
C 1.024 -2.632 0.361
C -0.360 3.914 -1.590
H 1.951 -2.891 0.849
H 2.376 -4.880 -0.239
C 0.377 3.127 1.995
C -1.355 -1.887 -0.863
H -0.418 2.374 2.012
C -0.489 -0.879 -0.406
H 0.442 3.373 -2.073
C 0.147 -3.614 -0.095
Br -3.181 3.583 -0.832
H -0.082 -5.567 -0.556

Structure: CN[C@H]1C[C@@]1(Br)C#Cc1ccc(NN)cc1Cl